# Electron affinities of radicals, computed (gas phase, 298.15 K, from a machine-learned potential, ±0.6 kcal/mol)

| radical | anion | electron affinity (kcal/mol) |
| --- | --- | --- |
| [NH]c1ccc(C=CC(=O)CC(F)F)cc1 | [NH-]c1ccc(C=CC(=O)CC(F)F)cc1 | 61.9 |
| Nc1ccc(C=CC(=O)[CH]C(F)F)cc1 | Nc1ccc(C=CC(=O)[CH-]C(F)F)cc1 | 62.1 |